Conformers of [N-]=[N+]=C[C@@H]1C[C@H]([N+](=O)[O-])CO1, computed (gas phase, atoms numbered as in the SMILES, hydrogens last, from a machine-learned potential, ±0.004 eV):

| conformer | shape | energy above the lowest (eV) |
| --- | --- | --- |
| 1 | N2-C3-C4-C5 -148°; C5-C6-N7-O8 -11° | 0.000 |
| 2 | N2-C3-C4-C5 41°; C5-C6-N7-O8 -12° | 0.017 |
| 3 | N2-C3-C4-C5 17°; C5-C6-N7-O8 133° | 0.053 |
| 4 | N2-C3-C4-C5 -150°; C5-C6-N7-O8 130° | 0.074 |
| 5 | N2-C3-C4-C5 43°; C5-C6-N7-O8 133° | 0.090 |